Proton affinities (calculated, isolated molecules, 298.15 K, machine-learned potential, ±2 kJ/mol):

**O=[N+]([O-])CSCS**

| ion formed | atom | proton affinity (kJ/mol) |
| --- | --- | --- |
| O=[N+]([O-])CSC[SH2+] | S | 779 |
| O=[N+]([O-])C[SH+]CS | S | 761 |

**O=[N+]([O-])CSCc1ccccc1**

| ion formed | atom | proton affinity (kJ/mol) |
| --- | --- | --- |
| O=[N+]([O-])C[SH+]Cc1ccccc1 | S | 794 |